Computed bond dissociation enthalpy by substituent (gas phase, 298.15 K, ±0.6 kcal/mol)

substituent	molecule	product	bond dissociation enthalpy (kcal/mol)
acetyl	CC(=O)C(O)C(=O)OCC(F)(F)F	CC(=O)C(O)C([O])=O + [CH2]C(F)(F)F	88.4
carbamoyl	NC(=O)C(O)C(=O)OCC(F)(F)F	NC(=O)C(O)C([O])=O + [CH2]C(F)(F)F	88.7
carboxy	O=C(O)C(O)C(=O)OCC(F)(F)F	[O]C(=O)C(O)C(=O)O + [CH2]C(F)(F)F	89.2
benzyl	O=C(OCC(F)(F)F)C(O)Cc1ccccc1	[O]C(=O)C(O)Cc1ccccc1 + [CH2]C(F)(F)F	90.2
methylsulfonyl	CS(=O)(=O)C(O)C(=O)OCC(F)(F)F	CS(=O)(=O)C(O)C([O])=O + [CH2]C(F)(F)F	91.3